Bonds broken and formed, computed (gas phase, 298.15 K, bond dissociation enthalpies in kcal/mol, ±0.6 kcal/mol)

COCCC(OC(C)=O)c1cccs1 + CCl -> CCC(OC(C)=O)c1cccs1 + COCCl
Broken: C-C in COCCC(OC(C)=O)c1cccs1 88.1, C-Cl in CCl 83.6
Formed: C-C in CCC(OC(C)=O)c1cccs1 91.4, C-Cl in COCCl 83.4
ΔH = 171.7 - 174.8 = -3.1 kcal/mol

COCCC(S)OC(C)=O + C -> CC(=O)OC(C)S + CCOC
Broken: C-C in COCCC(S)OC(C)=O 88.2, C-H in C 104.7
Formed: C-C in CC(=O)OC(C)S 88.8, C-H in CCOC 102.5
ΔH = 192.9 - 191.3 = 1.6 kcal/mol

COc1ccc(C(CC(F)(F)F)OC(C)=O)cc1 + ClCl -> COc1ccc(C(Cl)OC(C)=O)cc1 + FC(F)(F)CCl
Broken: C-C in COc1ccc(C(CC(F)(F)F)OC(C)=O)cc1 79.2, Cl-Cl in ClCl 57.8
Formed: C-Cl in COc1ccc(C(Cl)OC(C)=O)cc1 70.8, C-Cl in FC(F)(F)CCl 82.6
ΔH = 137.0 - 153.4 = -16.4 kcal/mol

COc1ccc(C(C[N+](=O)[O-])OC(C)=O)cc1 + Br -> O=[N+]([O-])CBr + COc1ccc(COC(C)=O)cc1
Broken: C-C in COc1ccc(C(C[N+](=O)[O-])OC(C)=O)cc1 77.5, Br-H in Br 87.2
Formed: C-Br in O=[N+]([O-])CBr 63.4, C-H in COc1ccc(COC(C)=O)cc1 86.7
ΔH = 164.7 - 150.1 = 14.6 kcal/mol